**Computed enthalpies of homolysis (isolated molecules, 298.15 K, ±0.5 kcal/mol)**

**CC(=CO)C1CC1**

bond	radicals formed	enthalpy of homolysis (kcal/mol)
C-H	CC(=[C]O)C1CC1 + hydrogen atom, [H]	110.3
C-C	C[C]=CO + [CH]1CC1	110.0
C-O	[CH]=C(C)C1CC1 + hydroxyl radical, [OH]	109.9
C-H	CC(=CO)C1[CH]C1 + hydrogen atom, [H]	108.9
C-C	methyl radical, [CH3] + OC=[C]C1CC1	99.6
C-H	CC(=CO)[C]1CC1 + hydrogen atom, [H]	93.7
C-H	[CH2]C(=CO)C1CC1 + hydrogen atom, [H]	86.7
O-H	CC(=C[O])C1CC1 + hydrogen atom, [H]	78.1

**O=C1OC(S)CC1S**

bond	radicals formed	enthalpy of homolysis (kcal/mol)
C-H	O=C1OC(S)[CH]C1S + hydrogen atom, [H]	97.7
C-H	O=C1O[C](S)CC1S + hydrogen atom, [H]	94.3
S-H	O=C1OC(S)CC1[S] + hydrogen atom, [H]	88.9
S-H	O=C1OC([S])CC1S + hydrogen atom, [H]	87.3
C-H	O=C1OC(S)C[C]1S + hydrogen atom, [H]	83.6
C-S	O=C1O[CH]CC1S + sulfanyl radical, [SH]	73.1
C-S	O=C1[CH]CC(S)O1 + sulfanyl radical, [SH]	68.0

**C=CC1(SC)CCCC1**

bond	radicals formed	enthalpy of homolysis (kcal/mol)
C-H	[CH]=CC1(SC)CCCC1 + hydrogen atom, [H]	111.0
C-H	C=[C]C1(SC)CCCC1 + hydrogen atom, [H]	108.6
C-H	C=CC1(SC)C[CH]CC1 + hydrogen atom, [H]	97.0
C-H	C=CC1(SC)[CH]CCC1 + hydrogen atom, [H]	95.7
C-H	[CH2]SC1(C=C)CCCC1 + hydrogen atom, [H]	93.7
C-C	vinyl radical, [CH]=C + CS[C]1CCCC1	92.8
C-S	C=CC1([S])CCCC1 + methyl radical, [CH3]	74.9
C-S	C=C[C]1CCCC1 + C[S]	56.2